# Bond strengths, computed (gas phase, 298.15 K, machine-learned potential, ±0.02 eV)

## COCC(=O)OCCN

{"bond": "N-H", "radicals_formed": "COCC(=O)OCC[NH] + [H]", "bond_dissociation_enthalpy_ev": 4.383}
{"bond": "C-O", "radicals_formed": "COC[C]=O + NCC[O]", "bond_dissociation_enthalpy_ev": 4.282}
{"bond": "C-H", "radicals_formed": "COCC(=O)O[CH]CN + [H]", "bond_dissociation_enthalpy_ev": 4.266}
{"bond": "C-H", "radicals_formed": "[CH2]OCC(=O)OCCN + [H]", "bond_dissociation_enthalpy_ev": 4.233}
{"bond": "C-O", "radicals_formed": "COCC([O])=O + [CH2]CN", "bond_dissociation_enthalpy_ev": 3.956}
{"bond": "C-H", "radicals_formed": "COCC(=O)OC[CH]N + [H]", "bond_dissociation_enthalpy_ev": 3.856}
{"bond": "C-H", "radicals_formed": "CO[CH]C(=O)OCCN + [H]", "bond_dissociation_enthalpy_ev": 3.813}
{"bond": "C-C", "radicals_formed": "[CH2]OC + NCCO[C]=O", "bond_dissociation_enthalpy_ev": 3.780}
{"bond": "C-N", "radicals_formed": "[CH2]COC(=O)COC + [NH2]", "bond_dissociation_enthalpy_ev": 3.768}
{"bond": "C-O", "radicals_formed": "[CH3] + NCCOC(=O)C[O]", "bond_dissociation_enthalpy_ev": 3.672}
{"bond": "C-C", "radicals_formed": "[CH2]OC(=O)COC + [CH2]N", "bond_dissociation_enthalpy_ev": 3.594}
{"bond": "C-O", "radicals_formed": "C[O] + [CH2]C(=O)OCCN", "bond_dissociation_enthalpy_ev": 3.432}

## COCC(=O)OCCO

{"bond": "O-H", "radicals_formed": "COCC(=O)OCC[O] + [H]", "bond_dissociation_enthalpy_ev": 4.630}
{"bond": "C-H", "radicals_formed": "COCC(=O)O[CH]CO + [H]", "bond_dissociation_enthalpy_ev": 4.336}
{"bond": "C-O", "radicals_formed": "COC[C]=O + [O]CCO", "bond_dissociation_enthalpy_ev": 4.286}
{"bond": "C-H", "radicals_formed": "[CH2]OCC(=O)OCCO + [H]", "bond_dissociation_enthalpy_ev": 4.225}
{"bond": "C-O", "radicals_formed": "[CH2]COC(=O)COC + [OH]", "bond_dissociation_enthalpy_ev": 4.146}
{"bond": "C-O", "radicals_formed": "COCC([O])=O + [CH2]CO", "bond_dissociation_enthalpy_ev": 3.960}
{"bond": "C-H", "radicals_formed": "COCC(=O)OC[CH]O + [H]", "bond_dissociation_enthalpy_ev": 3.954}
{"bond": "C-C", "radicals_formed": "[CH2]OC + O=[C]OCCO", "bond_dissociation_enthalpy_ev": 3.805}
{"bond": "C-C", "radicals_formed": "[CH2]OC(=O)COC + [CH2]O", "bond_dissociation_enthalpy_ev": 3.787}
{"bond": "C-H", "radicals_formed": "CO[CH]C(=O)OCCO + [H]", "bond_dissociation_enthalpy_ev": 3.778}
{"bond": "C-O", "radicals_formed": "[CH3] + [O]CC(=O)OCCO", "bond_dissociation_enthalpy_ev": 3.683}
{"bond": "C-O", "radicals_formed": "C[O] + [CH2]C(=O)OCCO", "bond_dissociation_enthalpy_ev": 3.434}

## COCC(=O)OCF

{"bond": "C-F", "radicals_formed": "[CH2]OC(=O)COC + [F]", "bond_dissociation_enthalpy_ev": 4.991}
{"bond": "C-H", "radicals_formed": "COCC(=O)O[CH]F + [H]", "bond_dissociation_enthalpy_ev": 4.420}
{"bond": "C-H", "radicals_formed": "[CH2]OCC(=O)OCF + [H]", "bond_dissociation_enthalpy_ev": 4.229}
{"bond": "C-O", "radicals_formed": "COCC([O])=O + [CH2]F", "bond_dissociation_enthalpy_ev": 4.116}
{"bond": "C-O", "radicals_formed": "COC[C]=O + [O]CF", "bond_dissociation_enthalpy_ev": 4.060}
{"bond": "C-C", "radicals_formed": "[CH2]OC + O=[C]OCF", "bond_dissociation_enthalpy_ev": 3.812}
{"bond": "C-H", "radicals_formed": "CO[CH]C(=O)OCF + [H]", "bond_dissociation_enthalpy_ev": 3.787}
{"bond": "C-O", "radicals_formed": "[CH3] + [O]CC(=O)OCF", "bond_dissociation_enthalpy_ev": 3.713}
{"bond": "C-O", "radicals_formed": "C[O] + [CH2]C(=O)OCF", "bond_dissociation_enthalpy_ev": 3.433}